Reaction enthalpies from bond strengths (computed, gas phase, 298.15 K, bond dissociation enthalpies in kcal/mol, from a machine-learned potential, ±0.6 kcal/mol)

CC(C)(C)CNC(=O)c1cccc(Cl)c1 + chloromethane (CCl) -> neopentane (CC(C)(C)C) + O=C(NCCl)c1cccc(Cl)c1; broken C-C in CC(C)(C)CNC(=O)c1cccc(Cl)c1 81.4, C-Cl in chloromethane (CCl) 83.6; formed C-C in neopentane (CC(C)(C)C) 87.6, C-Cl in O=C(NCCl)c1cccc(Cl)c1 77.4; ΔH 165.0 - 165.0 = 0.0 kcal/mol

CC(C)(C)CNC(=O)c1cccc([N+](=O)[O-])c1 + methane (C) -> neopentane (CC(C)(C)C) + CNC(=O)c1cccc([N+](=O)[O-])c1; broken C-C in CC(C)(C)CNC(=O)c1cccc([N+](=O)[O-])c1 81.6, C-H in methane (C) 104.7; formed C-C in neopentane (CC(C)(C)C) 87.6, C-H in CNC(=O)c1cccc([N+](=O)[O-])c1 93.6; ΔH 186.3 - 181.2 = 5.1 kcal/mol